## Computed conformers (isolated molecules, atoms numbered as in the SMILES, hydrogens last, ±0.1 kcal/mol)

### CS[C@]1(Oc2ccccc2)C[C@@H](S)[C@H]2COCN[C@]2(C(F)(F)F)C1

conformer: shape | ΔE (kcal/mol)
1: C1-S2-C3-O4 50°; S2-C3-O4-C5 72°; C3-O4-C5-C6 -20°; C11-C12-S13-H36 -155°; N18-C19-C20-F21 -171° | 0.00
2: C1-S2-C3-O4 53°; S2-C3-O4-C5 85°; C3-O4-C5-C6 123°; C11-C12-S13-H36 -62°; N18-C19-C20-F21 71° | 0.86
3: C1-S2-C3-O4 49°; S2-C3-O4-C5 70°; C3-O4-C5-C6 166°; C11-C12-S13-H36 -159°; N18-C19-C20-F21 -167° | 1.01
4: C1-S2-C3-O4 -38°; S2-C3-O4-C5 -70°; C3-O4-C5-C6 -160°; C11-C12-S13-H36 -155°; N18-C19-C20-F21 -172° | 1.13
5: C1-S2-C3-O4 52°; S2-C3-O4-C5 84°; C3-O4-C5-C6 -57°; C11-C12-S13-H36 -160°; N18-C19-C20-F21 -49° | 1.16

### O=S(=O)(C1CCCCC1)C1CCCCC1

1: O1-S2-C4-C5 173°; O1-S2-C10-C11 -57°; S2 on C4 equatorial; S2 on C10 equatorial | 0.00
2: O1-S2-C4-C5 175°; O1-S2-C10-C11 159°; S2 on C4 equatorial; S2 on C10 equatorial | 2.04
3: O1-S2-C4-C5 -66°; O1-S2-C10-C11 -21°; S2 on C4 equatorial; S2 on C10 equatorial | 2.17
4: O1-S2-C4-C5 170°; O1-S2-C10-C11 -54° | 5.23
5: O1-S2-C4-C5 -72°; O1-S2-C10-C11 65° | 5.83

### O=S(=O)(CS)[C@H]1C[C@@H]1NC[C@H]1CCO[C@H](O)CC1

1: O1-S2-C4-S5 -54°; S2-C4-S5-H21 60°; O1-S2-C6-C7 -164°; C7-C8-N9-C10 -170°; C8-N9-C10-C11 68° | 0.00
2: O1-S2-C4-S5 -178°; S2-C4-S5-H21 -57°; O1-S2-C6-C7 -36°; C7-C8-N9-C10 -158°; C8-N9-C10-C11 168° | 1.88
3: O1-S2-C4-S5 72°; S2-C4-S5-H21 58°; O1-S2-C6-C7 -157°; C7-C8-N9-C10 -161°; C8-N9-C10-C11 81° | 3.14
4: O1-S2-C4-S5 -175°; S2-C4-S5-H21 -59°; O1-S2-C6-C7 -32°; C7-C8-N9-C10 -144°; C8-N9-C10-C11 -176° | 3.20
5: O1-S2-C4-S5 70°; S2-C4-S5-H21 60°; O1-S2-C6-C7 -160°; C7-C8-N9-C10 90°; C8-N9-C10-C11 178° | 4.62

### O=S(=O)(CS)[C@H]1C[C@@H]1NC[C@H]1CCO[C@@H](O)CC1

1: O1-S2-C4-S5 59°; S2-C4-S5-H21 -59°; O1-S2-C6-C7 104°; C7-C8-N9-C10 -142°; C8-N9-C10-C11 -49° | 0.00
2: O1-S2-C4-S5 -54°; S2-C4-S5-H21 59°; O1-S2-C6-C7 -163°; C7-C8-N9-C10 -160°; C8-N9-C10-C11 58° | 1.67
3: O1-S2-C4-S5 -53°; S2-C4-S5-H21 57°; O1-S2-C6-C7 -164°; C7-C8-N9-C10 88°; C8-N9-C10-C11 -179° | 2.30
4: O1-S2-C4-S5 72°; S2-C4-S5-H21 57°; O1-S2-C6-C7 -34°; C7-C8-N9-C10 93°; C8-N9-C10-C11 -80° | 3.76
5: O1-S2-C4-S5 177°; S2-C4-S5-H21 -58°; O1-S2-C6-C7 -162°; C7-C8-N9-C10 177°; C8-N9-C10-C11 96° | 3.90

### N#C/C=C(/O)CCO

1: C3-C4-O5-H10 169°; C3-C4-C6-C7 -128°; C4-C6-C7-O8 -67°; C6-C7-O8-H15 170°; hydrogen bond O5-H···O8 1.85 Å | 0.00
2: C3-C4-O5-H10 0°; C3-C4-C6-C7 119°; C4-C6-C7-O8 74°; C6-C7-O8-H15 -54° | 3.67
3: C3-C4-O5-H10 1°; C3-C4-C6-C7 -104°; C4-C6-C7-O8 -177°; C6-C7-O8-H15 -71° | 4.30
4: C3-C4-O5-H10 -1°; C3-C4-C6-C7 -110°; C4-C6-C7-O8 68°; C6-C7-O8-H15 -60° | 4.32
5: C3-C4-O5-H10 0°; C3-C4-C6-C7 -111°; C4-C6-C7-O8 -177°; C6-C7-O8-H15 -178° | 4.65

### CC#C[C@H]1CC[C@@H](C2CC2)C1

1: C6-C7-C8-C9 -156° | 0.00
2: C6-C7-C8-C9 -153° | 0.22
3: C6-C7-C8-C9 -154° | 0.22
4: C6-C7-C8-C9 -85° | 0.44
5: C6-C7-C8-C9 -157° | 0.49